Computed positions (Å), molecules relaxed and distorted. Atoms in the order of the SMILES, hydrogens last

# CS/C=C/[C@@H](O)c1ccc(C(F)(F)F)cc1

0.494 eV higher:
{"atoms": ["C", "S", "C", "C", "C", "O", "C", "C", "C", "C", "C", "F", "F", "F", "C", "C", "H", "H", "H", "H", "H", "H", "H", "H", "H", "H", "H"],
 "positions": [[1.601, 0.242, 5.185], [1.939, 0.875, 3.541], [0.553, 0.317, 2.717], [0.018, 0.955, 1.615], [-1.178, 0.333, 0.85], [-2.271, 1.201, 0.854], [-0.759, 0.019, -0.573], [0.219, -0.922, -0.86], [0.592, -1.184, -2.114], [0.006, -0.557, -3.174], [0.395, -0.859, -4.616], [1.379, -1.753, -4.679], [0.816, 0.235, -5.246], [-0.609, -1.355, -5.298], [-1.022, 0.362, -2.935], [-1.403, 0.697, -1.664], [2.465, 0.468, 5.801], [0.751, 0.713, 5.628], [1.46, -0.825, 5.125], [0.09, -0.652, 3.076], [0.414, 1.831, 1.227], [-1.479, -0.592, 1.328], [-2.381, 1.534, 1.756], [0.691, -1.369, 0.018], [1.412, -1.901, -2.289], [-1.451, 0.878, -3.84], [-2.154, 1.404, -1.476]]}

Relaxed:
{"atoms": ["C", "S", "C", "C", "C", "O", "C", "C", "C", "C", "C", "F", "F", "F", "C", "C", "H", "H", "H", "H", "H", "H", "H", "H", "H", "H", "H"],
 "positions": [[1.6, 0.238, 5.177], [1.927, 0.897, 3.532], [0.506, 0.319, 2.698], [-0.01, 0.915, 1.618], [-1.161, 0.334, 0.854], [-2.259, 1.236, 0.832], [-0.774, 0.03, -0.576], [0.228, -0.908, -0.818], [0.618, -1.211, -2.115], [0.003, -0.566, -3.181], [0.395, -0.864, -4.595], [1.39, -1.753, -4.673], [0.8, 0.24, -5.24], [-0.632, -1.36, -5.301], [-0.996, 0.373, -2.951], [-1.385, 0.669, -1.651], [2.469, 0.473, 5.785], [0.72, 0.703, 5.615], [1.478, -0.842, 5.139], [0.084, -0.611, 3.067], [0.397, 1.848, 1.246], [-1.46, -0.606, 1.333], [-2.413, 1.52, 1.735], [0.714, -1.4, 0.015], [1.394, -1.938, -2.296], [-1.47, 0.871, -3.786], [-2.163, 1.393, -1.464]]}

# C=C(CO/C=C/C#CC)C(F)(F)F

Relaxed:
{"atoms": ["C", "C", "C", "O", "C", "C", "C", "C", "C", "C", "F", "F", "F", "H", "H", "H", "H", "H", "H", "H", "H", "H"],
 "positions": [[-1.639, 0.422, 3.254], [-2.058, 0.363, 1.995], [-1.168, 0.188, 0.802], [0.168, 0.097, 1.245], [1.103, -0.075, 0.284], [0.901, -0.164, -1.039], [1.995, -0.348, -1.933], [2.906, -0.505, -2.712], [4.014, -0.697, -3.641], [-3.515, 0.473, 1.658], [-3.744, 1.515, 0.843], [-3.944, -0.621, 1.009], [-4.288, 0.629, 2.729], [-2.34, 0.549, 4.064], [-0.588, 0.342, 3.478], [-1.281, 1.038, 0.121], [-1.446, -0.718, 0.255], [2.092, -0.136, 0.714], [-0.089, -0.102, -1.467], [4.143, 0.175, -4.28], [4.943, -0.86, -3.097], [3.839, -1.563, -4.279]]}

7.451 eV higher:
{"atoms": ["C", "C", "C", "O", "C", "C", "C", "C", "C", "C", "F", "F", "F", "H", "H", "H", "H", "H", "H", "H", "H", "H"],
 "positions": [[-1.71, 0.401, 3.219], [-1.981, 0.31, 2.135], [-1.208, 0.226, 0.723], [0.197, 0.163, 1.316], [0.993, -0.057, 0.268], [0.877, -0.13, -1.067], [2.061, -0.218, -1.983], [2.817, -0.33, -2.721], [3.86, -0.633, -3.523], [-3.463, 0.407, 1.691], [-3.724, 1.625, 0.848], [-3.915, -0.67, 0.96], [-4.336, 0.649, 2.816], [-2.389, 0.645, 4.053], [-0.501, 0.462, 3.454], [-1.375, 1.164, 0.065], [-1.518, -0.669, 0.312], [2.096, -0.062, 0.829], [-0.18, -0.122, -1.553], [4.22, 0.164, -4.182], [5.128, -0.846, -3.191], [3.809, -1.555, -4.283]]}